Distorted molecules: computed positions (bohr) and forces (hartree/bohr, ±0.00018); atoms in the order of the SMILES, hydrogens last

**O=C(CCCl)OC(=O)CCCO**

Energy above the relaxed shape: 0.0188 hartree

O1: at (-0.693, 1.430, 1.572); force (-0.0189, -0.0190, -0.0183)
C2: at (-2.450, 0.214, 0.687); force (-0.0058, 0.0126, 0.0178)
C3: at (-4.936, -0.272, 2.130); force (0.0180, 0.0449, -0.0198)
C4: at (-4.864, 0.954, 4.697); force (-0.0211, 0.0072, -0.0147)
Cl5: at (-7.791, 0.408, 6.275); force (0.0022, -0.0034, 0.0023)
O6: at (-2.535, -0.805, -1.667); force (-0.0030, 0.0040, 0.0136)
C7: at (-0.327, -0.480, -3.108); force (0.0344, -0.0100, 0.0240)
O8: at (-0.277, 0.965, -4.788); force (-0.0085, 0.0127, -0.0209)
C9: at (1.926, -2.094, -2.231); force (-0.0366, -0.0096, -0.0370)
C10: at (4.412, -1.022, -3.059); force (0.0297, -0.0264, 0.0861)
C11: at (5.021, 1.366, -1.576); force (-0.0222, 0.0333, -0.0218)
O12: at (4.846, 1.139, 1.040); force (0.0049, -0.0080, 0.0128)
H13: at (-5.180, -2.194, 2.244); force (-0.0057, -0.0486, 0.0049)
H14: at (-6.520, 0.431, 0.992); force (0.0052, 0.0010, 0.0020)
H15: at (-4.727, 2.966, 4.536); force (0.0031, 0.0099, -0.0018)
H16: at (-3.338, 0.305, 5.790); force (0.0154, -0.0111, 0.0168)
H17: at (1.538, -3.922, -3.191); force (0.0047, 0.0057, 0.0066)
H18: at (1.736, -2.427, -0.259); force (0.0047, -0.0016, 0.0162)
H19: at (4.566, -0.724, -4.945); force (0.0009, 0.0086, -0.0580)
H20: at (5.908, -2.454, -2.446); force (-0.0178, 0.0156, -0.0123)
H21: at (6.867, 2.085, -2.070); force (0.0096, -0.0049, 0.0027)
H22: at (3.748, 2.940, -2.225); force (0.0053, -0.0138, 0.0036)
H23: at (3.118, 1.354, 1.569); force (0.0014, 0.0008, -0.0046)

**FC[C@H]1C=C1c1ccc(F)cc1**

Energy above the relaxed shape: 0.3594 hartree

F1: at (-5.478, 1.377, 1.420); force (-0.0185, 0.1431, -0.0533)
C2: at (-5.080, -0.583, 2.722); force (0.0740, -0.0986, -0.0243)
C3: at (-2.085, -0.714, 3.818); force (-0.1197, 0.0925, 0.0047)
C4: at (-1.051, -2.952, 3.125); force (-0.1701, -0.4557, 0.2856)
C5: at (0.174, -1.603, 2.150); force (0.2108, 0.4183, -0.3127)
C6: at (1.140, 0.028, -0.440); force (-0.0312, -0.0749, 0.1174)
C7: at (3.114, -1.343, -1.175); force (0.0774, -0.0463, -0.0539)
C8: at (4.620, -0.284, -3.146); force (-0.0813, 0.0196, 0.0274)
C9: at (3.738, 1.899, -4.299); force (0.0240, 0.0982, 0.0169)
F10: at (5.470, 2.910, -6.167); force (-0.0399, -0.0215, 0.0273)
C11: at (1.947, 3.833, -3.118); force (0.0646, -0.2976, 0.1045)
C12: at (0.274, 2.273, -1.258); force (0.0176, 0.1029, -0.0249)
H13: at (-5.233, -1.891, 0.896); force (0.0011, -0.0180, 0.0579)
H14: at (-6.544, -0.608, 4.124); force (-0.0021, -0.0192, 0.0163)
H15: at (-2.182, 0.932, 5.234); force (0.0288, -0.0410, -0.0058)
H16: at (-0.590, -5.041, 3.936); force (-0.0295, 0.0387, -0.0221)
H17: at (3.541, -3.443, -0.480); force (-0.0092, 0.0558, -0.0126)
H18: at (5.754, -1.337, -4.211); force (0.0584, -0.0405, -0.0336)
H19: at (1.214, 5.125, -3.955); force (-0.0783, 0.1671, -0.1008)
H20: at (-1.334, 3.344, -0.304); force (0.0231, -0.0229, -0.0141)